Calculated bond lengths and angles of O=CO/N=C\NC(=O)c1noc(Cl)n1 (isolated molecules, atoms numbered as in the SMILES, hydrogens last):

bond: length (Å)
- O1=C2: 1.189
- C2-O3: 1.365
- O3-N4: 1.421
- N4=C5: 1.278
- C5-N6: 1.374
- N6-C7: 1.375
- C7=O8: 1.205
- C7-C9: 1.494
- C9:N10: 1.306
- N10:O11: 1.389
- O11:C12: 1.340
- C12-Cl13: 1.678
- C12:N14: 1.290
- N14:C9: 1.370
- C2-H15: 1.093
- C5-H16: 1.079
- N6-H17: 1.009

angle: value (degrees)
- O1-C2-O3: 120.7
- C2-O3-N4: 110.1
- O3-N4-C5: 108.8
- N4-C5-N6: 125.5
- C5-N6-C7: 121.0
- N6-C7-O8: 124.5
- N6-C7-C9: 113.1
- O8-C7-C9: 122.4
- C7-C9-N10: 121.3
- C7-C9-N14: 123.4
- N10-C9-N14: 115.3
- C9-N10-O11: 103.5
- N10-O11-C12: 105.3
- O11-C12-Cl13: 116.8